## Computed conformers (gas phase, atoms numbered as in the SMILES, hydrogens last, machine-learned potential, ±0.1 kcal/mol)

### C(=C\c1ccc2nnccc2c1)/c1ccccc1

conformer  shape                                 relative energy (kcal/mol)
1          C1-C2-C3-C4 0°; C2-C1-C13-C14 -180°   0.00
2          C1-C2-C3-C4 158°; C2-C1-C13-C14 167°  0.78

### Cc1nnccc1NCN

conformer  shape                                                    relative energy (kcal/mol)
1          C6-C7-N8-C9 16°; C7-N8-C9-N10 66°; N8-C9-N10-H19 -59°    0.00
2          C6-C7-N8-C9 12°; C7-N8-C9-N10 177°; N8-C9-N10-H19 -163°  0.90
3          C6-C7-N8-C9 18°; C7-N8-C9-N10 73°; N8-C9-N10-H19 172°    1.20
4          C6-C7-N8-C9 15°; C7-N8-C9-N10 179°; N8-C9-N10-H19 -66°   1.24